## Tautomeric equilibria, computed (isolated molecules, 298.15 K, from a machine-learned potential, ±0.5 kcal/mol)

{"tautomer_a": "CC(=O)OCC(=O)NCO", "tautomer_b": "C=C(O)OCC(=O)NCO", "delta_h_a_to_b_kcal_per_mol": 25.8, "delta_g_a_to_b_kcal_per_mol": 25.7, "b_at_equilibrium": "<1"}
{"tautomer_a": "CC(=O)OCC(=O)NCO", "tautomer_b": "C=C(O)OCC(O)=NCO", "delta_h_a_to_b_kcal_per_mol": 39.1, "delta_g_a_to_b_kcal_per_mol": 40.3, "b_at_equilibrium": "<1"}
{"tautomer_a": "CC(=O)OCC(=O)NCO", "tautomer_b": "C=C(O)OC=C(O)NCO", "delta_h_a_to_b_kcal_per_mol": 52.3, "delta_g_a_to_b_kcal_per_mol": 52.2, "b_at_equilibrium": "<1"}
{"tautomer_a": "CC(=O)OCC(=O)NCO", "tautomer_b": "CC(=O)OC=C(O)NCO", "delta_h_a_to_b_kcal_per_mol": 26.3, "delta_g_a_to_b_kcal_per_mol": 25.9, "b_at_equilibrium": "<1"}
{"tautomer_a": "CS(=O)(=O)NC(B(O)O)C(=O)O", "tautomer_b": "CS(=O)(=O)NC(B(O)O)=C(O)O", "delta_h_a_to_b_kcal_per_mol": 10.2, "delta_g_a_to_b_kcal_per_mol": 10.6, "b_at_equilibrium": "<1"}
{"tautomer_a": "O=C(O)CC(=O)OCl", "tautomer_b": "O=C(O)C=C(O)OCl", "delta_h_a_to_b_kcal_per_mol": 9.5, "delta_g_a_to_b_kcal_per_mol": 10.6, "b_at_equilibrium": "<1"}
{"tautomer_a": "O=C(O)CC(=O)OCl", "tautomer_b": "O=C(C=C(O)O)OCl", "delta_h_a_to_b_kcal_per_mol": 6.8, "delta_g_a_to_b_kcal_per_mol": 8.0, "b_at_equilibrium": "<1"}
{"tautomer_a": "COC(=O)c1cc(S)[nH]n1", "tautomer_b": "COC(=O)c1cc(=S)[nH][nH]1", "delta_h_a_to_b_kcal_per_mol": 11.0, "delta_g_a_to_b_kcal_per_mol": 11.5, "b_at_equilibrium": "<1"}
{"tautomer_a": "COC(=O)c1cc(S)[nH]n1", "tautomer_b": "COC(=O)C1=NN=C(S)C1", "delta_h_a_to_b_kcal_per_mol": 18.0, "delta_g_a_to_b_kcal_per_mol": 18.0, "b_at_equilibrium": "<1"}
{"tautomer_a": "COC(=O)c1cc(S)[nH]n1", "tautomer_b": "COC(=O)C1C=C(S)N=N1", "delta_h_a_to_b_kcal_per_mol": 28.2, "delta_g_a_to_b_kcal_per_mol": 27.9, "b_at_equilibrium": "<1"}
{"tautomer_a": "COC(=O)c1cc(S)[nH]n1", "tautomer_b": "COC(=O)c1cc(S)n[nH]1", "delta_h_a_to_b_kcal_per_mol": -2.9, "delta_g_a_to_b_kcal_per_mol": -3.0, "b_at_equilibrium": ">99"}